Wheel of single atoms of Mg and O, Mg13O14, computed:

Start (Å):
O (5.89, 0.04, 0.02); Mg (5.39, 1.97, -0.09); O (4.35, 3.69, 0.05); Mg (2.99, 5.03, 0.01); O (0.95, 5.68, -0.04); Mg (-1.09, 5.62, -0.04); O (-2.93, 5.05, -0.02); Mg (-4.34, 3.64, 0.07); O (-5.37, 1.99, -0.03); Mg (-5.81, 0.09, -0.10); O (-5.26, -1.89, -0.04); Mg (-4.39, -3.60, 0.02); O (-2.99, -5.08, -0.06); Mg (-0.92, -5.72, 0.07); O (0.95, -5.60, 0.04); Mg (2.83, -5.10, 0.01); O (4.33, -3.67, -0.02); Mg (5.32, -1.98, -0.06); O (-3.85, -0.03, -0.00); Mg (-1.83, 0.00, -0.06); O (-0.09, -0.03, 0.06); Mg (2.05, 0.02, -0.02); O (3.84, 0.10, 0.05); Mg (-0.13, -3.80, 0.08); O (0.06, -1.93, -0.06); Mg (0.05, 2.05, -0.02); O (0.07, 3.86, -0.01)

Relaxed: Mg13O14
Energy released: 28.1 eV, ±2%